Conformers of CC(=O)C/C(Cc1ccc(Cl)cc1)=N\O (calculated, gas phase, atoms numbered as in the SMILES, hydrogens last, ±0.1 kcal/mol)

conformer: shape, ΔE (kcal/mol)
1: C1-C2-C4-C5 -91°; C2-C4-C5-C6 -78°; C4-C5-C6-C7 -66°; C5-C6-C7-C8 -70°; C5-N14-O15-H27 177°, 0.00
2: C1-C2-C4-C5 -42°; C2-C4-C5-C6 -83°; C4-C5-C6-C7 73°; C5-C6-C7-C8 -91°; C5-N14-O15-H27 176°, 0.24
3: C1-C2-C4-C5 -159°; C2-C4-C5-C6 47°; C4-C5-C6-C7 48°; C5-C6-C7-C8 -109°; C5-N14-O15-H27 178°, 0.51
4: C1-C2-C4-C5 -175°; C2-C4-C5-C6 -69°; C4-C5-C6-C7 -53°; C5-C6-C7-C8 -70°; C5-N14-O15-H27 180°, 0.70